## Computed reaction enthalpies from bond strengths (gas phase, 298.15 K, bond dissociation enthalpies in kJ/mol, machine-learned potential, ±2 kJ/mol)

CSN1CC(F)CC1=O + C -> CF + CSN1CCCC1=O: ΔH 35 kJ/mol
  broken: F-C in CSN1CC(F)CC1=O 469, C-H in C 438
  formed: F-C in CF 461, C-H in CSN1CCCC1=O 411